## Bonds broken and formed (calculated, isolated molecules, 298.15 K, bond dissociation enthalpies in kJ/mol, from a machine-learned potential, ±3 kJ/mol)

CC(C)c1cccc(C(=O)OCC#N)c1 + water, O -> N#CCOO + CC(C)c1cccc(C=O)c1; broken O-C in CC(C)c1cccc(C(=O)OCC#N)c1 422, O-H in water, O 496; formed O-O in N#CCOO 192, C-H in CC(C)c1cccc(C=O)c1 380; ΔH 918 - 572 = 346 kJ/mol

CC(C)c1cccc(C(=O)OCC(C)(C)C)c1 + chloromethane, CCl -> methane, C + CC(C)c1cc(Cl)cc(C(=O)OCC(C)(C)C)c1; broken H-C in CC(C)c1cccc(C(=O)OCC(C)(C)C)c1 472, C-Cl in chloromethane, CCl 350; formed H-C in methane, C 438, C-Cl in CC(C)c1cc(Cl)cc(C(=O)OCC(C)(C)C)c1 405; ΔH 822 - 843 = -21 kJ/mol